**Computed isomers of C12H13F3N2O2 (gas phase, 298.15 K, from a machine-learned potential, ±0.013 eV)**

isomer: ΔH relative to the lowest isomer listed (eV)
- O=C(Nc1cccnc1)[C@@H]1OCCC[C@H]1C(F)(F)F: 0.000
- O=C(Nc1cccnc1)[C@@H]1OCCC[C@@H]1C(F)(F)F: 0.064